Tautomers, computed (isolated molecules, 298.15 K, ±1.2 to 3 kJ/mol):

tautomer A	tautomer B	ΔH (A to B) (kJ/mol)	ΔG (A to B) (kJ/mol)	B at equilibrium (%)
O=C(C=CCC1CC1)CCl	OC(=CC=CC1CC1)CCl	22.0	23.1	<1
O=C(C=CCC1CC1)CCl	OC(C=CCC1CC1)=CCl	20.8	22.9	<1
O=C(C=CCC1CC1)CCl	O=C(CCl)CC=CC1CC1	2.7	4.6	13
O=C(C=CCC1CC1)CCl	OC(=CCl)CC=CC1CC1	35.5	36.6	<1
O=CCOC(=O)NCC(=O)O	OC=COC(O)=NC=C(O)O	195.0	198.0	<1
O=CCOC(=O)NCC(=O)O	O=CCOC(=O)NC=C(O)O	86.6	90.4	<1
O=CCOC(=O)NCC(=O)O	O=CCOC(O)=NCC(=O)O	78.9	80.1	<1
O=CCOC(=O)NCC(=O)O	O=C(NC=C(O)O)OC=CO	115.8	118.8	<1
N#Cc1ccc(C(C=O)C=Cc2ccco2)cc1	N#Cc1ccc(C(C=Cc2ccco2)=CO)cc1	-4.2	-2.3	72
CCC(=O)CC	CC=C(O)CC	48.4	47.5	<1
O=C1CC(F)CN1	OC1=CC(F)CN1	96.2	96.9	<1
O=C1CC(F)CN1	OC1=NCC(F)C1	44.8	45.8	<1
CC1CC(c2ccccc2)OC1=O	CC1=C(O)OC(c2ccccc2)C1	101.0	98.2	<1